Bond lengths and angles of O=C[C@H]1[C@H]2COCS[C@@H]2N[C@@H]1C(=O)OC1CCCCC1, computed (isolated molecules, atoms numbered as in the SMILES, hydrogens last):

bond: length (Å)
- O1=C2: 1.208
- C2-C3: 1.506
- C3-C4: 1.544
- C4-C5: 1.517
- C5-O6: 1.420
- O6-C7: 1.404
- C7-S8: 1.818
- S8-C9: 1.810
- C9-N10: 1.446
- N10-C11: 1.482
- C11-C12: 1.518
- C12=O13: 1.206
- C12-O14: 1.335
- O14-C15: 1.447
- C15-C16: 1.517
- C16-C17: 1.527
- C17-C18: 1.525
- C18-C19: 1.525
- C19-C20: 1.527
- C11-C3: 1.532
- C20-C15: 1.514
- C9-C4: 1.517
- C2-H21: 1.105
- C3-H22: 1.090
- C4-H23: 1.091
- C5-H24: 1.088
- C5-H25: 1.098
- C7-H26: 1.095
- C7-H27: 1.085
- C9-H28: 1.099
- N10-H29: 1.009
- C11-H30: 1.091
- C15-H31: 1.091
- C16-H32: 1.093
- C16-H33: 1.089
- C17-H34: 1.094
- C17-H35: 1.090
- C18-H36: 1.091
- C18-H37: 1.094
- C19-H38: 1.090
- C19-H39: 1.094
- C20-H40: 1.090
- C20-H41: 1.093

angle: value (degrees)
- O1-C2-C3: 124.8
- C2-C3-C4: 110.9
- C2-C3-C11: 112.6
- C4-C3-C11: 102.4
- C3-C4-C5: 119.5
- C3-C4-C9: 101.0
- C5-C4-C9: 111.6
- C4-C5-O6: 110.3
- C5-O6-C7: 112.9
- O6-C7-S8: 114.1
- C7-S8-C9: 92.1
- S8-C9-N10: 113.8
- S8-C9-C4: 109.9
- N10-C9-C4: 103.1